Torsional energies, computed (isolated molecules, the rest relaxed at each angle, atoms numbered as in the SMILES, hydrogens last, from a machine-learned potential, ±0.4 kJ/mol):

**CB(C)CCC#N**

B2-C4-C5-C6 angle (degrees),energy (kJ/mol)
-150,5.4
-120,11.9
-90,4.4
-60,0.0
-30,9.5
0,19.6
30,9.5
60,0.0
90,4.4
120,11.9
150,5.4
180,1.0

**CC(=N)c1ccccc1**

C1-C2-C4-C5 angle (degrees),energy (kJ/mol)
-150,0.0
-120,3.8
-90,8.7
-60,3.7
-30,0.0
0,1.4
30,0.0
60,3.7
90,8.7
120,3.8
150,0.0
180,1.4

**SCBr**

H4-S1-C2-Br3 angle (degrees),energy (kJ/mol)
-150,9.8
-120,8.2
-90,1.9
-60,0.3
-30,6.9
0,12.2
30,6.9
60,0.3
90,1.9
120,8.2
150,9.8
180,8.5

**CC(=O)Cc1ncccn1**

C2-C4-C5-N6 angle (degrees),energy (kJ/mol)
-150,2.1
-120,0.4
-90,0.3
-60,0.6
-30,2.2
0,3.0
30,2.2
60,0.6
90,0.3
120,0.4
150,2.1
180,3.0

**BrCCCBr**

Br1-C2-C3-C4 angle (degrees),energy (kJ/mol)
-150,8.9
-120,15.6
-90,6.1
-60,0.0
-30,11.0
0,20.7
30,11.0
60,0.0
90,6.1
120,15.6
150,8.9
180,2.4